Computed conformers (isolated molecules, atoms numbered as in the SMILES, hydrogens last, ±0.1 kcal/mol)

**Fc1ccc(C2=C[C@@H](c3cccs3)C2)cc1**

conformer: shape, ΔE (kcal/mol)
1: C4-C5-C6-C7 1°; C7-C8-C9-C10 -147°, 0.00
2: C4-C5-C6-C7 180°; C7-C8-C9-C10 19°, 0.33
3: C4-C5-C6-C7 -179°; C7-C8-C9-C10 153°, 1.57

**N#C[C@@H]1C=C(CO)C1**

1: C4-C5-C6-O7 -125°; C5-C6-O7-H13 60°, 0.00
2: C4-C5-C6-O7 3°; C5-C6-O7-H13 62°, 0.09
3: C4-C5-C6-O7 132°; C5-C6-O7-H13 173°, 0.58

**N#CCC1=C[C@@H]([C@@H]2CO2)C1**

1: C2-C3-C4-C5 -126°; C5-C6-C7-C8 21°, 0.00
2: C2-C3-C4-C5 126°; C5-C6-C7-C8 137°, 0.01
3: C2-C3-C4-C5 -123°; C5-C6-C7-C8 -106°, 0.15
4: C2-C3-C4-C5 125°; C5-C6-C7-C8 -106°, 0.20
5: C2-C3-C4-C5 124°; C5-C6-C7-C8 21°, 0.23

**N#CCC1=C[C@@H]([C@H]2CO2)C1**

1: C2-C3-C4-C5 -126°; C5-C6-C7-C8 -155°, 0.00
2: C2-C3-C4-C5 125°; C5-C6-C7-C8 -155°, 0.10
3: C2-C3-C4-C5 123°; C5-C6-C7-C8 -29°, 0.11
4: C2-C3-C4-C5 -122°; C5-C6-C7-C8 74°, 0.77
5: C2-C3-C4-C5 122°; C5-C6-C7-C8 74°, 1.12